**Proton affinities, calculated (isolated molecules, 298.15 K, ±0.02 eV)**

**C=CN1CCC(c2ccccc2)C1**

{"ion_formed": "C=C[NH+]1CCC(c2ccccc2)C1", "atom": "N", "proton_affinity_ev": 9.777}

**CC(=O)C1CCN(C#N)C1**

{"ion_formed": "CC(=O)C1CCN(C#[NH+])C1", "atom": "N", "proton_affinity_ev": 9.176}
{"ion_formed": "CC(=O)C1CC[NH+](C#N)C1", "atom": "N", "proton_affinity_ev": 8.791}
{"ion_formed": "CC(=[OH+])C1CCN(C#N)C1", "atom": "O", "proton_affinity_ev": 8.677}

**CC(=O)C1CCN(C(C)(C)C)C1**

{"ion_formed": "CC(=O)C1CC[NH+](C(C)(C)C)C1", "atom": "N", "proton_affinity_ev": 10.487}

**CC(=O)C1CCN(C(C)C)C1**

{"ion_formed": "CC(=O)C1CC[NH+](C(C)C)C1", "atom": "N", "proton_affinity_ev": 10.389}